**Geometry, computed (gas phase, Å, at the energy minimum)**

25
C11H12O2
H -1.468 -1.665 1.343
H -0.877 -0.226 2.145
O 2.330 0.225 -0.625
C -0.748 -0.849 1.256
C -1.870 2.015 -0.997
H -1.916 2.049 -3.143
C -1.567 1.267 0.137
H 2.748 -1.167 1.654
O 1.002 -3.780 0.622
H 1.223 1.312 0.745
C 1.845 -0.556 1.642
C -0.907 -0.575 -1.249
H -2.241 3.025 -0.892
H 2.956 1.172 1.035
C -1.209 0.167 -2.385
H 1.499 -0.078 -1.003
C -1.078 -0.031 0.026
H -1.070 -0.268 -3.364
H 1.698 -0.171 2.656
C -1.689 1.468 -2.261
H -1.705 1.701 1.120
C 0.845 -2.663 0.919
C 0.657 -1.409 1.265
C 2.073 0.626 0.705
H -0.532 -1.587 -1.352
SMILES: O=C=C(CCO)Cc1ccccc1

22
C9H10O3
C 0.144 0.415 -1.626
O 1.302 0.841 0.466
O -1.451 0.489 1.928
H 2.468 0.814 2.178
H 0.081 -0.391 -2.360
H -0.422 -1.103 1.094
H 3.481 -1.500 1.139
C 1.169 0.023 -0.619
C -1.217 0.659 -1.014
H -2.074 -1.402 1.635
H 0.473 1.308 -2.160
H -3.018 -0.150 -0.194
C -1.966 -0.424 -0.274
C -1.429 -0.680 1.135
C 2.017 -1.029 -0.514
O -2.205 2.928 -1.186
H -0.801 1.090 1.554
H -1.913 -1.350 -0.853
C 2.727 -0.858 0.720
H 2.117 -1.832 -1.223
C -1.738 1.865 -1.094
C 2.253 0.284 1.269
SMILES: O=C=C(CCO)Cc1ccco1

22
C10H10O2
C -0.087 -2.355 1.127
H 3.045 1.994 0.089
O -1.549 2.100 -2.383
C -0.484 -0.385 -0.228
H -2.565 0.117 -0.487
H 0.393 2.799 0.522
C 1.499 1.100 -1.107
H 1.463 -1.172 0.251
H -1.824 -3.366 1.883
C -1.860 -0.576 -0.043
C -2.337 -1.640 0.705
C 0.033 0.733 -1.040
H 0.613 -3.041 1.581
C 1.986 1.758 0.179
H -3.403 -1.767 0.831
C -1.452 -2.538 1.296
H 2.089 0.206 -1.317
C -0.812 1.463 -1.748
H 1.666 1.794 -1.930
C 0.396 -1.290 0.371
O 1.330 2.987 0.421
H 1.860 1.078 1.026
SMILES: O=C=C(CCO)c1ccccc1

15
C4H6BClO3
H 1.708 -0.395 -0.889
C 0.856 -0.480 -0.212
H 2.636 0.724 2.352
Cl -2.500 -0.138 0.894
O -0.403 1.575 -2.752
O 0.358 1.134 1.787
H -1.598 -1.828 -0.454
B 1.214 0.337 1.100
H -0.547 1.095 1.464
C -1.723 -0.765 -0.632
C -0.418 0.790 -1.896
O 2.497 0.223 1.545
C -0.424 -0.120 -0.939
H -2.464 -0.607 -1.408
H 0.809 -1.544 0.040
SMILES: O=C=C(CCl)CB(O)O

14
C5H6ClFO
H -1.892 0.297 -0.310
H -0.980 2.566 -0.366
C -0.079 -0.735 0.207
H -0.613 0.400 -1.504
F 0.923 1.999 -0.073
C 1.320 -1.069 -0.181
C -0.432 1.766 0.132
O -1.232 -2.200 1.843
H 1.950 -0.187 -0.177
H 1.750 -1.835 0.456
H -0.610 1.812 1.205
C -0.815 0.416 -0.432
C -0.693 -1.520 1.070
Cl 1.404 -1.710 -1.869
SMILES: O=C=C(CCl)CCF

15
C5H7ClO2
H -0.938 -2.489 0.392
O -1.515 2.654 1.230
Cl 0.630 1.006 -2.261
H 0.463 -1.241 -1.672
H 1.952 0.589 -0.362
H -0.974 -0.535 1.733
H 1.370 2.266 -0.430
O 0.406 -1.916 -0.990
H -1.512 -1.191 -0.660
C 1.083 1.223 -0.507
H 0.709 -0.913 1.402
C -0.217 -0.555 0.947
C -0.646 -1.567 -0.110
C -0.002 0.854 0.438
C -0.810 1.813 0.850
SMILES: O=C=C(CCl)CCO